Bonds broken and formed, computed (isolated molecules, 298.15 K, bond dissociation enthalpies in kcal/mol, machine-learned potential, ±0.5 kcal/mol):

CCC1C2C=CC21 + [H][H] → CC1C2C=CC12 + C
Broken: C-C in CCC1C2C=CC21 86.4, H-H in [H][H] 104.1
Formed: C-H in CC1C2C=CC12 98.4, C-H in C 104.7
ΔH = 190.5 - 203.1 = -12.6 kcal/mol

COC(=O)C1C2C=CC21 + F → CF + O=C(O)C1C2C=CC21
Broken: C-O in COC(=O)C1C2C=CC21 88.3, F-H in F 136.3
Formed: C-F in CF 110.3, O-H in O=C(O)C1C2C=CC21 110.1
ΔH = 224.6 - 220.4 = 4.2 kcal/mol